Distorted molecules, computed positions (Å), displacements from the relaxed shape (Å), forces (kJ/mol/Å, ±0.9) and work on the way back, half of force times distance (kJ/mol). Atoms in the order of the SMILES, hydrogens last

CO[SiH2]C[C@H]1CO1

{"atoms": ["C", "O", "Si", "C", "C", "C", "O", "H", "H", "H", "H", "H", "H", "H", "H", "H", "H"],
 "positions": [[2.85, 0.352, -0.369], [1.673, 0.581, -0.39], [0.672, 0.381, 0.803], [-1.13, 0.937, 0.306], [-1.591, 0.064, -0.624], [-2.397, -1.402, -0.524], [-2.912, -0.231, -0.788], [3.185, -0.631, -0.264], [3.387, 0.288, -1.464], [3.418, 0.864, 0.356], [0.376, -0.901, 1.318], [1.214, 1.425, 1.889], [-1.095, 1.816, 0.276], [-1.973, 0.573, 1.399], [-1.187, -0.18, -1.778], [-2.258, -2.006, -1.161], [-2.542, -1.764, 0.681]],
 "displacements": [[-0.106, 0.113, -0.03], [0.108, 0.074, 0.001], [0.06, 0.021, -0.128], [-0.013, 0.136, -0.1], [0.021, 0.116, 0.101], [-0.083, -0.092, -0.045], [0.119, -0.089, 0.107], [0.039, 0.163, -0.219], [0.018, -0.115, -0.134], [-0.039, -0.041, -0.01], [-0.289, 0.13, -0.121], [0.131, 0.168, -0.122], [0.056, -0.038, 0.154], [-0.189, -0.105, 0.136], [-0.114, -0.224, -0.116], [0.016, 0.1, 0.05], [-0.045, -0.15, 0.137]],
 "forces": [[1224.1, -258.8, -371.7], [-1052.8, 181.7, -180.9], [-262.7, 282.9, 267.4], [93.3, -1180.9, 738.5], [-76.6, -616.9, -749.0], [136.4, 651.0, 1379.5], [-479.3, 342.2, -125.6], [-21.6, -252.4, 129.1], [-95.8, 165.8, 181.6], [106.6, 131.3, 55.8], [50.5, -136.0, 35.8], [-50.6, -125.6, -81.3], [-53.2, 1260.6, -126.6], [262.3, 125.7, -266.8], [19.0, 169.4, 293.4], [161.7, -806.1, -838.0], [38.6, 66.2, -341.2]],
 "work": [[73.9], [50.2], [22.0], [117.8], [74.4], [66.6], [50.5], [35.1], [22.6], [5.0], [18.3], [8.9], [35.2], [49.5], [37.1], [60.0], [29.2]]}

Sum of the work: 756.4 kJ/mol. Energy above the relaxed shape: 755.0 kJ/mol

C#CCOC(=N)CC(C)C

{"atoms": ["C", "C", "C", "O", "C", "N", "C", "C", "C", "C", "H", "H", "H", "H", "H", "H", "H", "H", "H", "H", "H", "H", "H"],
 "positions": [[1.847, 1.572, -3.889], [0.904, 1.2, -3.313], [-0.277, 0.7, -2.627], [-0.098, 0.794, -1.232], [-1.149, 0.353, -0.449], [-2.199, -0.09, -0.998], [-0.793, 0.471, 1.001], [0.419, -0.351, 1.406], [0.759, -0.143, 2.874], [0.209, -1.803, 1.113], [2.772, 1.909, -4.331], [-0.509, -0.337, -2.886], [-1.144, 1.311, -2.878], [-2.812, -0.385, -0.289], [-0.604, 1.525, 1.26], [-1.654, 0.14, 1.543], [1.279, -0.002, 0.832], [1.63, -0.689, 3.165], [-0.076, -0.435, 3.522], [0.961, 0.938, 3.109], [1.118, -2.387, 1.401], [0.019, -1.999, 0.031], [-0.593, -2.241, 1.701]],
 "displacements": [[-0.038, -0.012, -0.027], [0.001, 0.006, -0.027], [0.026, -0.014, -0.005], [-0.008, 0.001, -0.022], [-0.029, 0.003, 0.009], [-0.023, 0.003, 0.01], [-0.002, 0.009, 0.0], [-0.021, 0.004, 0.003], [0.009, -0.014, -0.002], [-0.026, 0.033, 0.001], [0.018, -0.02, 0.033], [0.011, -0.021, 0.016], [0.024, -0.005, 0.018], [0.023, 0.002, 0.008], [0.011, 0.01, 0.029], [0.003, 0.008, -0.036], [-0.003, -0.006, 0.025], [-0.001, 0.006, -0.014], [0.009, 0.019, 0.024], [0.024, 0.013, 0.024], [-0.009, 0.02, 0.03], [0.004, 0.016, -0.029], [0.004, -0.012, 0.0]],
 "forces": [[400.3, 152.8, -209.5], [-318.6, -146.8, 206.3], [-76.9, -1.7, -17.3], [-16.9, -16.5, 128.5], [127.8, 49.8, -105.6], [81.9, 33.3, -75.6], [25.5, 56.0, -14.4], [46.0, 32.4, 13.3], [-70.2, 148.5, 34.3], [83.1, -138.7, -60.8], [-63.7, -18.1, 14.0], [9.0, 15.5, -14.8], [-7.9, -10.2, -27.6], [-110.3, -44.5, 92.4], [-15.6, -23.8, -21.7], [-54.3, -16.1, 56.2], [-7.5, 2.9, -14.3], [51.5, -45.9, 12.4], [13.1, -9.2, -10.4], [-16.6, -86.4, -32.0], [-56.2, 42.6, -31.7], [6.4, 13.8, 79.0], [-30.2, 10.6, -0.6]],
 "work": [[5.7], [3.4], [0.9], [1.4], [2.3], [1.3], [-0.2], [0.4], [1.4], [3.4], [0.2], [0.2], [0.3], [0.9], [0.5], [1.2], [0.2], [0.3], [0.2], [1.1], [-0.2], [1.0], [0.1]]}

Sum of the work: 25.9 kJ/mol. Energy above the relaxed shape: 25.6 kJ/mol

CS[C@@H]1[C@H]2[C@H](c3ccco3)[C@@H]12

{"atoms": ["C", "S", "C", "C", "C", "C", "C", "C", "C", "O", "C", "H", "H", "H", "H", "H", "H", "H", "H", "H", "H"],
 "positions": [[-1.719, -1.23, -3.637], [-0.823, -2.21, -2.417], [-0.049, -1.049, -1.504], [0.571, -1.091, -0.289], [0.824, 0.348, 0.045], [0.759, 0.764, 1.451], [1.428, 1.71, 2.157], [0.918, 1.65, 3.495], [-0.018, 0.673, 3.494], [-0.131, 0.118, 2.254], [-0.443, -0.059, -0.643], [-2.349, -0.49, -3.151], [-2.34, -1.918, -4.205], [-1.024, -0.739, -4.315], [0.871, -0.46, -2.404], [0.474, -1.939, 0.362], [1.574, 0.889, -0.526], [2.186, 2.368, 1.772], [1.207, 2.252, 4.336], [-0.663, 0.263, 4.249], [-1.464, 0.017, -0.316]],
 "displacements": [[0.0, 0.0, 0.0], [0.0, 0.0, 0.0], [-0.212, -0.136, 0.208], [0.0, 0.0, 0.0], [0.0, 0.0, 0.0], [0.0, 0.0, 0.0], [0.0, 0.0, 0.0], [0.0, 0.0, 0.0], [0.0, 0.0, 0.0], [0.0, 0.0, 0.0], [0.0, 0.0, 0.0], [0.0, 0.0, 0.0], [0.0, 0.0, 0.0], [0.0, 0.0, 0.0], [0.0, 0.0, 0.0], [0.0, 0.0, 0.0], [0.0, 0.0, 0.0], [0.0, 0.0, 0.0], [0.0, 0.0, 0.0], [0.0, 0.0, 0.0], [0.0, 0.0, 0.0]],
 "forces": [[21.4, 24.6, 14.8], [-176.9, -229.3, -45.6], [538.5, 279.4, -879.1], [124.9, -187.6, 435.0], [-13.2, -36.6, -74.8], [-10.8, -10.5, 2.6], [0.4, 1.6, 1.6], [0.7, -0.6, -4.9], [-0.9, -3.8, -5.1], [-0.4, 3.1, 6.5], [-310.3, 251.7, 289.2], [-1.9, -1.8, -1.0], [3.6, -6.7, 10.4], [6.6, 4.3, 5.1], [-193.5, -127.8, 155.8], [2.7, 20.5, 57.2], [1.9, -6.3, -23.6], [2.1, 1.5, -1.0], [1.6, 1.6, 1.7], [1.3, 1.0, -1.5], [2.2, 21.9, 56.7]],
 "work": [[0.0], [0.0], [167.5], [0.0], [0.0], [0.0], [0.0], [0.0], [0.0], [0.0], [0.0], [0.0], [0.0], [0.0], [0.0], [0.0], [0.0], [0.0], [0.0], [0.0], [0.0]]}

Sum of the work: 167.5 kJ/mol. Energy above the relaxed shape: 205.0 kJ/mol

C=CO[C@H](/C=C/CC(C)=O)[S@@](C)=O

{"atoms": ["C", "C", "O", "C", "C", "C", "C", "C", "C", "O", "S", "C", "O", "H", "H", "H", "H", "H", "H", "H", "H", "H", "H", "H", "H", "H", "H"],
 "positions": [[1.389, -3.194, 2.661], [1.581, -2.816, 1.4], [1.014, -1.766, 0.736], [-0.005, -1.056, 1.388], [-0.874, -0.344, 0.418], [-0.653, -0.295, -0.893], [-1.491, 0.512, -1.828], [-0.745, 1.712, -2.391], [-1.456, 2.485, -3.47], [0.461, 2.059, -1.946], [0.725, 0.176, 2.586], [1.595, 1.161, 1.37], [-0.437, 0.963, 3.073], [1.917, -4.066, 3.013], [0.756, -2.67, 3.359], [2.25, -3.343, 0.736], [-0.595, -1.711, 2.035], [-1.691, 0.205, 0.871], [0.193, -0.823, -1.312], [-2.386, 0.89, -1.325], [-1.847, -0.088, -2.67], [-2.461, 2.753, -3.146], [-0.891, 3.379, -3.717], [-1.559, 1.86, -4.357], [0.895, 1.59, 0.658], [2.112, 1.938, 1.926], [2.314, 0.519, 0.863]],
 "displacements": [[0.0, 0.0, 0.0], [0.0, 0.0, 0.0], [0.0, 0.0, 0.0], [0.0, 0.0, 0.0], [0.0, 0.0, 0.0], [0.0, 0.0, 0.0], [0.0, 0.0, 0.0], [0.0, 0.0, 0.0], [0.0, 0.0, 0.0], [0.11, 0.032, 0.041], [0.0, 0.0, 0.0], [0.0, 0.0, 0.0], [0.0, 0.0, 0.0], [0.0, 0.0, 0.0], [0.0, 0.0, 0.0], [0.0, 0.0, 0.0], [0.0, 0.0, 0.0], [0.0, 0.0, 0.0], [0.0, 0.0, 0.0], [0.0, 0.0, 0.0], [0.0, 0.0, 0.0], [0.0, 0.0, 0.0], [0.0, 0.0, 0.0], [0.0, 0.0, 0.0], [0.0, 0.0, 0.0], [0.0, 0.0, 0.0], [0.0, 0.0, 0.0]],
 "forces": [[0.7, -0.7, 1.1], [-0.1, 0.5, -1.7], [-0.7, -0.4, 0.2], [1.7, 0.7, 0.6], [-2.9, 1.3, -0.7], [1.2, -3.4, 4.0], [39.7, 24.2, 3.6], [472.3, 134.0, 176.9], [43.9, 3.7, 23.4], [-557.9, -160.2, -206.6], [2.2, -0.8, 0.1], [0.6, -2.7, 2.3], [-2.3, 1.1, 0.4], [-0.4, 1.2, -0.4], [-0.2, -0.5, 0.1], [0.2, -0.3, 0.1], [-1.2, -0.6, 0.0], [0.7, 0.0, -0.2], [0.4, 0.5, -1.0], [1.1, 3.1, 0.3], [2.1, 2.9, -3.2], [-0.7, -1.6, 4.8], [-2.5, -1.0, -1.7], [1.9, -3.1, 0.3], [-1.0, 0.9, -3.0], [0.4, 0.6, 0.6], [0.4, 0.8, -0.8]],
 "work": [[0.0], [0.0], [0.0], [0.0], [0.0], [0.0], [0.0], [0.0], [0.0], [37.5], [0.0], [0.0], [0.0], [0.0], [0.0], [0.0], [0.0], [0.0], [0.0], [0.0], [0.0], [0.0], [0.0], [0.0], [0.0], [0.0], [0.0]]}

Sum of the work: 37.5 kJ/mol. Energy above the relaxed shape: 42.6 kJ/mol

N#Cc1ccc(C(=C=O)CS)cc1

{"atoms": ["N", "C", "C", "C", "C", "C", "C", "C", "O", "C", "S", "C", "C", "H", "H", "H", "H", "H", "H", "H"],
 "positions": [[0.335, -1.424, -4.982], [0.177, -1.105, -3.835], [0.002, -0.658, -2.446], [0.779, -1.255, -1.501], [0.63, -0.881, -0.135], [-0.318, 0.129, 0.209], [-0.486, 0.571, 1.553], [-1.32, 1.479, 1.877], [-2.088, 2.305, 2.167], [0.291, -0.106, 2.727], [2.049, 0.383, 2.783], [-1.01, 0.711, -0.825], [-0.885, 0.34, -2.159], [1.573, -1.999, -1.767], [1.284, -1.31, 0.63], [-0.189, 0.148, 3.673], [0.292, -1.157, 2.671], [1.873, 1.679, 2.897], [-1.776, 1.46, -0.602], [-1.475, 0.769, -2.926]],
 "displacements": [[-0.016, -0.023, -0.029], [-0.04, -0.026, 0.013], [-0.046, 0.018, 0.038], [-0.04, 0.001, -0.022], [-0.028, -0.021, 0.024], [-0.041, 0.008, 0.026], [-0.034, 0.049, -0.031], [0.008, 0.012, -0.013], [0.005, 0.012, -0.005], [-0.023, -0.023, 0.0], [-0.031, 0.014, -0.01], [0.036, 0.014, 0.014], [0.005, 0.033, -0.004], [0.025, 0.013, -0.035], [0.002, -0.004, 0.031], [-0.038, -0.019, -0.003], [-0.016, 0.013, 0.026], [-0.01, -0.007, -0.015], [0.004, 0.002, 0.0], [0.014, 0.012, 0.006]],
 "forces": [[-55.4, 100.3, 386.3], [38.9, -57.5, -309.6], [49.4, -90.7, -278.1], [150.7, -88.3, 258.0], [-15.5, 29.3, -70.0], [162.7, -134.5, -114.6], [231.0, -277.1, 151.4], [-215.4, 222.2, 72.2], [21.5, -13.4, 0.5], [-44.0, 223.2, -29.7], [12.3, -79.7, -2.4], [-156.4, 93.5, -101.5], [-15.4, 11.8, 144.2], [-101.0, 73.2, 18.0], [-31.9, 9.7, -42.3], [7.6, 6.1, -7.0], [-7.9, -123.3, -38.3], [-21.5, 60.4, 6.4], [32.0, -7.3, 1.6], [-41.6, 41.6, -44.9]],
 "work": [[6.3], [2.0], [7.2], [5.9], [0.9], [5.4], [13.1], [0.0], [0.0], [2.1], [0.7], [2.9], [0.1], [1.1], [0.7], [0.2], [1.2], [0.2], [-0.1], [0.2]]}

Sum of the work: 50.2 kJ/mol. Energy above the relaxed shape: 50.6 kJ/mol